## Proton affinities (calculated, isolated molecules, 298.15 K, ±0.5 kcal/mol)

### OCC1CCCC(S)N1

ion formed	atom	proton affinity (kcal/mol)
OCC1CCCC(S)[NH2+]1	N	228.8

### SC1CCCC(Br)N1

ion formed	atom	proton affinity (kcal/mol)
SC1CCCC(Br)[NH2+]1	N	212.5
[SH2+]C1CCCC(Br)N1	S	187.1

### SC1CCCC(C2CC2)N1

ion formed	atom	proton affinity (kcal/mol)
SC1CCCC(C2CC2)[NH2+]1	N	228.2

### SC1CCCC(S)N1

ion formed	atom	proton affinity (kcal/mol)
SC1CCCC(S)[NH2+]1	N	221.2

### SC1CCCC(c2ccccc2)N1

ion formed	atom	proton affinity (kcal/mol)
SC1CCCC(c2ccccc2)[NH2+]1	N	227.5

### c1ccc(C2CCCC(C3CC3)N2)cc1

ion formed	atom	proton affinity (kcal/mol)
c1ccc(C2CCCC(C3CC3)[NH2+]2)cc1	N	234.3

### c1ccc(CC2CCCCN2)cc1

ion formed	atom	proton affinity (kcal/mol)
c1ccc(CC2CCCC[NH2+]2)cc1	N	235.3

### BrC1=NNCC1

ion formed	atom	proton affinity (kcal/mol)
BrC1=N[NH2+]CC1	N	210.4
BrC1=[NH+]NCC1	N	209.3